Acidities, computed (isolated molecules, 298.15 K, from a machine-learned potential, ±2 kJ/mol):

O=[N+]([O-])c1nc(F)c[nH]1

ion formed: atom; deprotonation enthalpy (kJ/mol)
O=[N+]([O-])c1nc(F)c[n-]1: N; 1347

Cc1ccnc(C(=O)O)c1

Cc1ccnc(C(=O)[O-])c1: O; 1448

CN(C)C(=C=O)CS

CN(C)C(=C=O)C[S-]: S; 1457

O=C(O)Nc1ccc([N+](=O)[O-])cc1

O=C([O-])Nc1ccc([N+](=O)[O-])cc1: O; 1358
O=C(O)[N-]c1ccc([N+](=O)[O-])cc1: N; 1383

COC(CNC(C)=O)(Cc1ccccc1)OC

COC(C[N-]C(C)=O)(Cc1ccccc1)OC: N; 1477
[CH2-]C(=O)NCC(Cc1ccccc1)(OC)OC: C; 1567